Tautomers, calculated (gas phase, 298.15 K, machine-learned potential, ±0.4 kcal/mol)

tautomer A	tautomer B	ΔH (A to B) (kcal/mol)	ΔG (A to B) (kcal/mol)	B at equilibrium (%)
CCCCC(=O)OO	CCCC=C(O)OO	27.0	26.0	<1